Isomers, calculated (gas phase, 298.15 K)

C2H6N2 (±0.9 kJ/mol):

| isomer | ΔH relative to the lowest isomer listed (kJ/mol) |
| --- | --- |
| C/C=N/N | 57 |
| N=CCN | 4 |
| N/C=C\N | 0 |

C6H10F3O2P (±0.9 kJ/mol):

| isomer | ΔH relative to the lowest isomer listed (kJ/mol) |
| --- | --- |
| CP(C)[C@@H](O)/C=C/OC(F)(F)F | 1 |
| CP(C)[C@@H](O)/C=C\OC(F)(F)F | 0 |

C9H17ClN2O2 (±3 kJ/mol):

| isomer | ΔH relative to the lowest isomer listed (kJ/mol) |
| --- | --- |
| CC(=O)N[C@@]1(Cl)[C@@H](N)CCCC[C@@H]1O | 47 |
| CC(=O)N[C@@H](CC(C)C)C(=O)NCCl | 0 |

C16H25N3O2S2 (±1.4 kJ/mol):

| isomer | ΔH relative to the lowest isomer listed (kJ/mol) |
| --- | --- |
| CO[C@@]1(S)CCC[C@H](CO)C[C@@H]1S[C@H]1Cc2cnc(N)nc2C1 | 7 |
| CO[C@@]1(S)CCC[C@@H](CO)C[C@@H]1S[C@@H]1Cc2cnc(N)nc2C1 | 7 |
| CO[C@@]1(S)CCC[C@@H](CO)C[C@H]1S[C@H]1Cc2cnc(N)nc2C1 | 4 |
| CO[C@@]1(S)CCC[C@H](CO)C[C@@H]1S[C@@H]1Cc2cnc(N)nc2C1 | 0 |

C13H13N3O5S (±1.3 kJ/mol):

| isomer | ΔH relative to the lowest isomer listed (kJ/mol) |
| --- | --- |
| C#C[C@@]1(C(=O)Oc2nnsn2)CC[C@@H]2[C@H]1COC[C@H]2C(=O)O | 5 |
| C#C[C@@]1(C(=O)Oc2nnsn2)CC[C@@H]2[C@H](C(=O)O)COC[C@@H]21 | 3 |
| C#C[C@@]1(C(=O)Oc2nnsn2)CC[C@@H]2[C@@H](C(=O)O)COC[C@@H]21 | 1 |
| C#C[C@@]1(C(=O)Oc2nnsn2)CC[C@@H]2[C@@H](C(=O)O)COC[C@H]21 | 0 |

C14H20FN3O2S2 (±1.3 kJ/mol):

| isomer | ΔH relative to the lowest isomer listed (kJ/mol) |
| --- | --- |
| CS[C@@H]1NC[C@H](C(=O)O)[C@@]1(F)/C=C\c1snnc1C(C)(C)C | 21 |
| CS[C@@H]1NC[C@@H](C(=O)O)[C@@]1(F)/C=C\c1snnc1C(C)(C)C | 12 |
| CS[C@@H]1NC[C@@H](C(=O)O)[C@]1(F)/C=C\c1snnc1C(C)(C)C | 9 |
| CS[C@@H]1NC[C@H](C(=O)O)[C@@]1(F)/C=C/c1snnc1C(C)(C)C | 0 |

C7H10F4 (±0.9 kJ/mol):

| isomer | ΔH relative to the lowest isomer listed (kJ/mol) |
| --- | --- |
| FC(F)(F)[C@H]1CC[C@H](F)CC1 | 1 |
| FC(F)(F)[C@H]1CC[C@@H](F)CC1 | 0 |

C8H8OS (±0.8 kJ/mol):

| isomer | ΔH relative to the lowest isomer listed (kJ/mol) |
| --- | --- |
| S/C=C\C=C/c1ccco1 | 7 |
| S/C=C/C=C\c1ccco1 | 6 |
| S/C=C\C=C\c1ccco1 | 0 |
| S/C=C/C=C/c1ccco1 | 0 |